## Calculated bond lengths and angles (isolated molecules, atoms numbered as in the SMILES, hydrogens last)

### N#CCCOCCF

| bond | length (Å) |
| --- | --- |
| N1#C2 | 1.156 |
| C2-C3 | 1.461 |
| C3-C4 | 1.520 |
| C4-O5 | 1.406 |
| O5-C6 | 1.410 |
| C6-C7 | 1.500 |
| C7-F8 | 1.383 |

| angle | value (degrees) |
| --- | --- |
| N1-C2-C3 | 178.4 |
| C2-C3-C4 | 111.1 |
| C3-C4-O5 | 106.6 |
| C4-O5-C6 | 112.1 |
| O5-C6-C7 | 108.8 |
| C6-C7-F8 | 110.2 |

### N#CCCOC[SiH3]

| bond | length (Å) |
| --- | --- |
| N1#C2 | 1.156 |
| C2-C3 | 1.461 |
| C3-C4 | 1.520 |
| C4-O5 | 1.407 |
| O5-C6 | 1.421 |
| C6-Si7 | 1.882 |

| angle | value (degrees) |
| --- | --- |
| N1-C2-C3 | 178.4 |
| C2-C3-C4 | 111.0 |
| C3-C4-O5 | 106.8 |
| C4-O5-C6 | 112.0 |
| O5-C6-Si7 | 108.3 |

### N#CCCOCc1ccc(C(F)(F)F)cc1

| bond | length (Å) |
| --- | --- |
| N1#C2 | 1.156 |
| C2-C3 | 1.463 |
| C3-C4 | 1.519 |
| C4-O5 | 1.409 |
| O5-C6 | 1.414 |
| C6-C7 | 1.510 |
| C7:C8 | 1.394 |
| C8:C9 | 1.389 |
| C9:C10 | 1.391 |
| C10-C11 | 1.499 |
| C11-F12 | 1.342 |
| C11-F13 | 1.339 |
| C11-F14 | 1.335 |
| C10:C15 | 1.390 |
| C15:C16 | 1.389 |
| C16:C7 | 1.393 |

| angle | value (degrees) |
| --- | --- |
| N1-C2-C3 | 178.3 |
| C2-C3-C4 | 110.9 |
| C3-C4-O5 | 107.3 |
| C4-O5-C6 | 112.8 |
| O5-C6-C7 | 112.8 |
| C6-C7-C8 | 120.1 |
| C6-C7-C16 | 120.5 |
| C8-C7-C16 | 119.4 |
| C7-C8-C9 | 120.3 |
| C8-C9-C10 | 119.7 |
| C9-C10-C11 | 120.3 |
| C9-C10-C15 | 120.4 |
| C11-C10-C15 | 119.2 |
| C10-C11-F12 | 111.5 |